**Enthalpies of homolysis (computed, gas phase, 298.15 K, some bonds left out, from a machine-learned potential, ±2 kJ/mol)**

C#CC1CC1C=C:

bond: radicals formed, enthalpy of homolysis (kJ/mol)
C-C: [C]#C + C=CC1[CH]C1, 560
C-C: C#CC1[CH]C1 + vinyl radical ([CH]=C), 468
C-H: [C]#CC1CC1C=C + hydrogen atom ([H]), 549
C-H: C#C[C]1CC1C=C + hydrogen atom ([H]), 414
C-H: C#CC1[CH]C1C=C + hydrogen atom ([H]), 463
C-H: C#CC1C[C]1C=C + hydrogen atom ([H]), 405
C-H: C#CC1CC1[C]=C + hydrogen atom ([H]), 449
C-H: [CH]=CC1CC1C#C + hydrogen atom ([H]), 466

C#CC=CC1CC1OC:

C-C: [C]#C + [CH]=CC1CC1OC, 585
C-C: [CH]=CC#C + COC1[CH]C1, 480
C-O: C#CC=CC1[CH]C1 + methoxy radical (C[O]), 400
C-H: [C]#CC=CC1CC1OC + hydrogen atom ([H]), 537
C-H: C#C[C]=CC1CC1OC + hydrogen atom ([H]), 430
C-H: C#CC=[C]C1CC1OC + hydrogen atom ([H]), 455
C-H: C#CC=C[C]1CC1OC + hydrogen atom ([H]), 392
C-H: C#CC=CC1[CH]C1OC + hydrogen atom ([H]), 455
C-H: C#CC=CC1C[C]1OC + hydrogen atom ([H]), 429
C-H: C#CC=CC1CC1O[CH2] + hydrogen atom ([H]), 410

C#CCC1CC1C=CC:

C-C: [C]#C + [CH2]C1CC1C=CC, 509
C-C: C#C[CH2] + CC=CC1[CH]C1, 367
C-C: C#CCC1[CH]C1 + [CH]=CC, 461
C-C: [CH]=CC1CC1CC#C + methyl radical ([CH3]), 429
C-H: [C]#CCC1CC1C=CC + hydrogen atom ([H]), 558
C-H: C#C[CH]C1CC1C=CC + hydrogen atom ([H]), 359
C-H: C#CC[C]1CC1C=CC + hydrogen atom ([H]), 449
C-H: C#CCC1[CH]C1C=CC + hydrogen atom ([H]), 455
C-H: C#CCC1C[C]1C=CC + hydrogen atom ([H]), 398
C-H: C#CCC1CC1[C]=CC + hydrogen atom ([H]), 449
C-H: C#CCC1CC1C=[C]C + hydrogen atom ([H]), 454
C-H: C#CCC1CC1C=C[CH2] + hydrogen atom ([H]), 363

C#CCC1CC1C=CO:

C-C: [C]#C + [CH2]C1CC1C=CO, 516
C-C: C#C[CH2] + OC=CC1[CH]C1, 376
C-C: C#CCC1[CH]C1 + [CH]=CO, 478
C-O: [CH]=CC1CC1CC#C + hydroxyl radical ([OH]), 474
C-H: [C]#CCC1CC1C=CO + hydrogen atom ([H]), 566
C-H: C#C[CH]C1CC1C=CO + hydrogen atom ([H]), 372
C-H: C#CC[C]1CC1C=CO + hydrogen atom ([H]), 450
C-H: C#CCC1[CH]C1C=CO + hydrogen atom ([H]), 464
C-H: C#CCC1C[C]1C=CO + hydrogen atom ([H]), 392
C-H: C#CCC1CC1[C]=CO + hydrogen atom ([H]), 467
C-H: C#CCC1CC1C=[C]O + hydrogen atom ([H]), 465
O-H: C#CCC1CC1C=C[O] + hydrogen atom ([H]), 344

C(=CC1CC1)C1CCC1:

C-C: [CH]=CC1CCC1 + [CH]1CC1, 461
C-C: [CH]=CC1CC1 + [CH]1CCC1, 425
C-H: [C](=CC1CC1)C1CCC1 + hydrogen atom ([H]), 452
C-H: [C](=CC1CCC1)C1CC1 + hydrogen atom ([H]), 447
C-H: C(=CC1CCC1)[C]1CC1 + hydrogen atom ([H]), 395
C-H: [CH]1CC1C=CC1CCC1 + hydrogen atom ([H]), 453
C-H: C(=CC1CC1)[C]1CCC1 + hydrogen atom ([H]), 353
C-H: [CH]1CCC1C=CC1CC1 + hydrogen atom ([H]), 421
C-H: [CH]1CC(C=CC2CC2)C1 + hydrogen atom ([H]), 420

C(=CC1CO1)C1CC1:

C-C: [CH]=CC1CC1 + [CH]1CO1, 450
C-C: [CH]=CC1CO1 + [CH]1CC1, 466
C-H: [C](=CC1CO1)C1CC1 + hydrogen atom ([H]), 448
C-H: [C](=CC1CC1)C1CO1 + hydrogen atom ([H]), 458
C-H: C(=CC1CC1)[C]1CO1 + hydrogen atom ([H]), 386
C-H: [CH]1OC1C=CC1CC1 + hydrogen atom ([H]), 431
C-H: C(=CC1CO1)[C]1CC1 + hydrogen atom ([H]), 396
C-H: [CH]1CC1C=CC1CO1 + hydrogen atom ([H]), 455

C=CC1CC1C(C)=O:

C-C: vinyl radical ([CH]=C) + CC(=O)C1[CH]C1, 462
C-C: C=CC1[CH]C1 + acetyl radical (C[C]=O), 394
C-C: C=CC1CC1[C]=O + methyl radical ([CH3]), 357
C-H: [CH]=CC1CC1C(C)=O + hydrogen atom ([H]), 467
C-H: C=[C]C1CC1C(C)=O + hydrogen atom ([H]), 446
C-H: C=C[C]1CC1C(C)=O + hydrogen atom ([H]), 404
C-H: C=CC1[CH]C1C(C)=O + hydrogen atom ([H]), 456
C-H: C=CC1C[C]1C(C)=O + hydrogen atom ([H]), 439
C-H: [CH2]C(=O)C1CC1C=C + hydrogen atom ([H]), 403

C=CC1CC1C(C)C:

C-C: vinyl radical ([CH]=C) + CC(C)C1[CH]C1, 460
C-C: C=CC1[CH]C1 + isopropyl radical (C[CH]C), 403
C-C: C=CC1CC1[CH]C + methyl radical ([CH3]), 362
C-H: [CH]=CC1CC1C(C)C + hydrogen atom ([H]), 467
C-H: C=[C]C1CC1C(C)C + hydrogen atom ([H]), 445
C-H: C=C[C]1CC1C(C)C + hydrogen atom ([H]), 397
C-H: C=CC1[CH]C1C(C)C + hydrogen atom ([H]), 455
C-H: C=CC1C[C]1C(C)C + hydrogen atom ([H]), 441
C-H: C=CC1CC1[C](C)C + hydrogen atom ([H]), 401
C-H: [CH2]C(C)C1CC1C=C + hydrogen atom ([H]), 426